Reaction enthalpies from bond strengths, calculated (gas phase, 298.15 K, bond dissociation enthalpies in kcal/mol, from a machine-learned potential, ±0.5 kcal/mol):

C#Cc1cnc(O)nc1 + water (O) -> hydroxyacetylene (C#CO) + Oc1ncccn1: ΔH 22.5 kcal/mol
  broken: C-C in C#Cc1cnc(O)nc1 142.3, O-H in water (O) 118.6
  formed: C-O in hydroxyacetylene (C#CO) 122.4, C-H in Oc1ncccn1 116.0